**Heats of reaction (computed, gas phase, 298.15 K, machine-learned potential, ±3 kJ/mol)**

reaction	heat of reaction (kJ/mol)	Gibbs energy of reaction (kJ/mol)	log10 K
N (ammonia) + O=C(O)n1cnnc1Br ⇌ NC(=O)n1cnnc1Br + O (water)	-19	-20	3.5
NC(=O)n1cnnc1Cl + Br (hydrogen bromide) ⇌ NC(=O)n1cnnc1Br + Cl (hydrogen chloride)	-3	-3	0.4
NC(=O)n1c(Cl)nnc1Br + Cl (hydrogen chloride) ⇌ NC(=O)n1cnnc1Br + ClCl (chlorine)	85	83	-14.6
NC(=O)n1c(Br)nnc1[N+](=O)[O-] + O (water) ⇌ NC(=O)n1cnnc1Br + O[N+](=O)[O-] (nitric acid)	62	57	-10.0
NC(=O)n1c(N)nnc1Cl + Cl (hydrogen chloride) ⇌ NC(=O)n1cnnc1N + ClCl (chlorine)	106	104	-18.2
N (ammonia) + Nc1nncn1C(=O)O ⇌ NC(=O)n1cnnc1N + O (water)	-8	-8	1.5
NC(=O)n1c(N)nnc1[N+](=O)[O-] + O (water) ⇌ NC(=O)n1cnnc1N + O[N+](=O)[O-] (nitric acid)	84	77	-13.5
NC(=O)n1ncc([N+](=O)[O-])n1 + O (water) ⇌ NC(=O)n1nccn1 + O[N+](=O)[O-] (nitric acid)	93	87	-15.3
NC(=O)n1ncc(Cl)n1 + Cl (hydrogen chloride) ⇌ NC(=O)n1nccn1 + ClCl (chlorine)	108	106	-18.6
N (ammonia) + O=C(O)n1nccn1 ⇌ NC(=O)n1nccn1 + O (water)	-22	-26	4.5
NC(=O)n1nnc2c1CC(O)(OC(F)(F)F)C(Cl)C2 + Cl (hydrogen chloride) ⇌ NC(=O)n1nnc2c1CC(O)(OC(F)(F)F)CC2 + ClCl (chlorine)	120	117	-20.5
N (ammonia) + O=C(O)n1nnc2c1CC(O)(OC(F)(F)F)CC2 ⇌ NC(=O)n1nnc2c1CC(O)(OC(F)(F)F)CC2 + O (water)	-24	-26	4.6
NC(=O)n1nnc2c1CC(O)(OC(F)(F)F)CC2Cl + Cl (hydrogen chloride) ⇌ NC(=O)n1nnc2c1CC(O)(OC(F)(F)F)CC2 + ClCl (chlorine)	114	112	-19.7
NC(=O)n1nnc2c1C=C(OC(F)(F)F)CC2 + O (water) ⇌ NC(=O)n1nnc2c1CC(O)(OC(F)(F)F)CC2	-70	-18	3.2